**Conformers, computed (isolated molecules, atoms numbered as in the SMILES, hydrogens last, ±0.004 eV)**

C#C[C@H]1C[C@@H](SC)CCC1=O

| conformer | shape | energy above the lowest (eV) |
| --- | --- | --- |
| 1 | C4-C5-S6-C7 -69° | 0.000 |
| 2 | C4-C5-S6-C7 -169° | 0.009 |
| 3 | C4-C5-S6-C7 62° | 0.020 |
| 4 | C4-C5-S6-C7 -165° | 0.125 |
| 5 | C4-C5-S6-C7 -55° | 0.142 |

O=C(O)[C@H]1CCC[C@H](C(=O)O)N1

| conformer | shape | energy above the lowest (eV) |
| --- | --- | --- |
| 1 | O1-C2-O3-H13 -177°; O1-C2-C4-C5 28°; C7-C8-C9-O10 -99°; C8-C9-O11-H22 -176°; C2 on C4 axial; C9 on C8 equatorial; hydrogen bond O3-H···N12 1.94 Å | 0.000 |
| 2 | O1-C2-O3-H13 -1°; O1-C2-C4-C5 -131°; C7-C8-C9-O10 -139°; C8-C9-O11-H22 177°; C2 on C4 axial; C9 on C8 equatorial | 0.032 |
| 3 | O1-C2-O3-H13 -1°; O1-C2-C4-C5 -135°; C7-C8-C9-O10 81°; C8-C9-O11-H22 -4°; C2 on C4 axial; C9 on C8 equatorial; hydrogen bond O11-H···N12 1.97 Å | 0.042 |
| 4 | O1-C2-O3-H13 -1°; O1-C2-C4-C5 -135°; C7-C8-C9-O10 18°; C8-C9-O11-H22 -178°; C2 on C4 axial; C9 on C8 equatorial | 0.048 |
| 5 | O1-C2-O3-H13 1°; O1-C2-C4-C5 22°; C7-C8-C9-O10 16°; C8-C9-O11-H22 -179°; C2 on C4 axial; C9 on C8 equatorial | 0.080 |

O=C(O)[C@H]1CCC[C@@H](C(=O)O)N1

| conformer | shape | energy above the lowest (eV) |
| --- | --- | --- |
| 1 | O1-C2-O3-H13 1°; O1-C2-C4-C5 -95°; C7-C8-C9-O10 -28°; C8-C9-O11-H22 -4°; C2 on C4 equatorial; C9 on C8 equatorial; hydrogen bond O11-H···N12 1.99 Å | 0.000 |
| 2 | O1-C2-O3-H13 -1°; O1-C2-C4-C5 -139°; C7-C8-C9-O10 139°; C8-C9-O11-H22 -177°; C2 on C4 equatorial; C9 on C8 equatorial | 0.005 |
| 3 | O1-C2-O3-H13 -1°; O1-C2-C4-C5 16°; C7-C8-C9-O10 142°; C8-C9-O11-H22 -176°; C2 on C4 equatorial; C9 on C8 equatorial | 0.013 |
| 4 | O1-C2-O3-H13 -1°; O1-C2-C4-C5 18°; C7-C8-C9-O10 -84°; C8-C9-O11-H22 4°; C2 on C4 equatorial; C9 on C8 equatorial; hydrogen bond O11-H···N12 2.01 Å | 0.030 |
| 5 | O1-C2-O3-H13 1°; O1-C2-C4-C5 -80°; C7-C8-C9-O10 172°; C8-C9-O11-H22 -179°; C2 on C4 axial; C9 on C8 axial | 0.139 |

OC[C@H]1CC[C@H]2[C@H](CCc3ccccc3)CCC[C@@H]2NC1

| conformer | shape | energy above the lowest (eV) |
| --- | --- | --- |
| 1 | H22-O1-C2-C3 74°; O1-C2-C3-C4 176°; C6-C7-C8-C9 170°; C7-C8-C9-C10 -60°; C8-C9-C10-C11 112°; C5 on C6 equatorial; C8 on C7 equatorial; N20 on C19 equatorial | 0.000 |
| 2 | H22-O1-C2-C3 -42°; O1-C2-C3-C4 -60°; C6-C7-C8-C9 159°; C7-C8-C9-C10 173°; C8-C9-C10-C11 -169°; hydrogen bond O1-H···N20 1.96 Å | 0.063 |
| 3 | H22-O1-C2-C3 -177°; O1-C2-C3-C4 -65°; C6-C7-C8-C9 170°; C7-C8-C9-C10 -57°; C8-C9-C10-C11 -66°; C5 on C6 equatorial; C8 on C7 equatorial; N20 on C19 equatorial | 0.074 |
| 4 | H22-O1-C2-C3 -64°; O1-C2-C3-C4 179°; C6-C7-C8-C9 -61°; C7-C8-C9-C10 176°; C8-C9-C10-C11 -166°; C5 on C6 equatorial; C8 on C7 equatorial; N20 on C19 equatorial | 0.075 |
| 5 | H22-O1-C2-C3 -64°; O1-C2-C3-C4 59°; C6-C7-C8-C9 168°; C7-C8-C9-C10 -58°; C8-C9-C10-C11 -67°; C5 on C6 equatorial; C8 on C7 equatorial; N20 on C19 equatorial | 0.112 |